Computed proton affinities of O=[N+]([O-])COC=CCCl (gas phase, 298.15 K, from a machine-learned potential, ±0.5 kcal/mol):

{"ion_formed": "O=[N+]([O-])C[OH+]C=CCCl", "atom": "O", "proton_affinity_kcal_per_mol": 172.7}